A relaxed molecule: calculated positions (Å); atoms in no particular order

15
C7H5ClO2
O 1.887 -3.703 0.437
C 1.354 -1.524 0.371
C -1.268 1.692 -0.336
H -2.745 0.233 -0.873
Cl -2.331 3.019 -0.624
C -1.731 0.393 -0.539
C -0.883 -0.674 -0.310
C 0.433 -0.448 0.123
C 0.030 1.938 0.094
H 1.890 1.043 0.656
H -1.229 -1.685 -0.464
H 2.375 -1.376 0.707
O 0.979 -2.727 0.193
C 0.876 0.864 0.322
H 0.365 2.952 0.244

Bonds of each atom but hydrogen, with their lengths:
O1: O13 1.355
C2: C8 1.438, H12 1.085, O13 1.273
C3: Cl5 1.724, C6 1.394, C9 1.389
Cl5: C3 1.724
C6: C3 1.394, H4 1.080, C7 1.382
C7: C6 1.382, C8 1.404, H11 1.080
C8: C2 1.438, C7 1.404, C14 1.399
C9: C3 1.389, C14 1.386, H15 1.078
O13: O1 1.355, C2 1.273
C14: C8 1.399, C9 1.386, H10 1.082

Double bond: C2=O13
Aromatic bonds: C3:C6, C3:C9, C6:C7, C7:C8, C8:C14, C9:C14

O13=C2 E: O1 and C8 on opposite sides

SMILES: [O-]/[O+]=C/c1ccc(Cl)cc1

Atoms in the order of the SMILES: O1, O13, C2, C8, C14, C9, C3, Cl5, C6, C7